# Reaction enthalpies from bond strengths (computed, isolated molecules, 298.15 K, bond dissociation enthalpies in kJ/mol, machine-learned potential, ±2 kJ/mol)

CC(S)CCC(=O)O + hydrogen peroxide, OO → O=C(O)CCC(O)S + methanol, CO; broken C-C in CC(S)CCC(=O)O 352.3, O-O in hydrogen peroxide, OO 209.5; formed C-O in O=C(O)CCC(O)S 381.2, C-O in methanol, CO 384.1; ΔH 561.8 - 765.3 = -203.5 kJ/mol